Distorted molecules: calculated positions (bohr) and forces (hartree/bohr, ±0.00018); atoms in the order of the SMILES, hydrogens last

N#Cc1ccc(C(=O)CO)cc1

Energy above the relaxed shape: 0.0057 hartree

atom  x (bohr)  y (bohr)  z (bohr)  Fx (hartree/bohr)  Fy (hartree/bohr)  Fz (hartree/bohr)
N1    -5.007    -3.934    -7.094    0.0000             0.0000             0.0001
C2    -3.935    -3.080    -5.389    -0.0001            0.0000             0.0000
C3    -2.601    -2.013    -3.282    -0.0001            -0.0002            0.0000
C4    -3.522    -2.362    -0.830    0.0003             0.0002             -0.0002
C5    -2.228    -1.325    1.193     0.0001             0.0001             0.0000
C6    -0.021    0.060     0.789     -0.0010            -0.0006            -0.0002
C7    1.309     1.145     3.019     -0.0001            -0.0003            -0.0007
O8    0.518     0.837     5.152     -0.0002            0.0000             0.0007
C9    3.701     2.666     2.634     0.0003             -0.0001            0.0003
O10   4.654     3.523     4.938     0.0003             0.0001             -0.0008
C11   0.889     0.401     -1.663    -0.0612            -0.0383            0.0125
C12   -0.395    -0.633    -3.701    -0.0012            -0.0006            0.0001
H13   -5.232    -3.434    -0.538    -0.0002            -0.0002            0.0001
H14   -2.899    -1.565    3.105     -0.0002            -0.0001            0.0001
H15   3.279     4.260     1.384     -0.0001            0.0002             -0.0002
H16   5.092     1.476     1.669     -0.0001            0.0000             0.0000
H17   3.510     2.892     6.214     -0.0003            -0.0001            0.0004
H18   2.461     1.381     -1.974    0.0637             0.0399             -0.0123
H19   0.294     -0.380    -5.605    0.0001             0.0000             0.0002

N[C@H]1CC[C@H](C(=O)O)C1=O

Energy above the relaxed shape: 0.0426 hartree

atom  x (bohr)  y (bohr)  z (bohr)  Fx (hartree/bohr)  Fy (hartree/bohr)  Fz (hartree/bohr)
N1    -2.066    4.365     -0.339    -0.0116            0.0274             0.0252
C2    -1.745    1.710     -0.471    -0.0056            -0.0246            -0.0315
C3    -0.362    0.788     -2.867    -0.0046            0.0378             -0.0094
C4    0.530     -1.788    -2.253    0.1249             0.0451             0.0081
C5    1.631     -1.274    0.429     -0.0105            -0.0182            0.0245
C6    1.688     -3.569    2.134     0.0175             0.1252             0.0860
O7    1.832     -5.559    1.446     0.0029             -0.1576            -0.0637
O8    1.901     -3.136    4.764     -0.0118            0.0247             -0.0335
C9    -0.149    0.605     1.580     0.0007             0.0458             -0.0161
O10   -0.184    1.531     3.666     0.0069             -0.0125            0.0173
H11   -2.488    4.898     1.506     0.0070             -0.0064            -0.0180
H12   -3.582    4.934     -1.377    0.0056             -0.0030            0.0010
H13   -3.524    0.666     -0.462    -0.0070            -0.0049            0.0046
H14   -1.523    0.843     -4.520    -0.0121            0.0009             -0.0097
H15   1.170     2.190     -3.262    -0.0054            -0.0155            0.0061
H16   2.316     -2.306    -3.378    -0.0360            0.0003             0.0072
H17   -0.733    -3.189    -2.220    -0.0507            -0.0530            -0.0012
H18   3.590     -0.507    0.475     -0.0146            -0.0011            -0.0048
H19   1.462     -1.340    4.976     0.0044             -0.0104            0.0081